# Enthalpies of homolysis, calculated (isolated molecules, 298.15 K, some bonds left out, ±0.02 eV)

## CC(=O)NCOC(=O)C(N)[N+](=O)[O-]

bond	radicals formed	enthalpy of homolysis (eV)
C-C	methyl radical ([CH3]) + NC(C(=O)OCN[C]=O)[N+](=O)[O-]	3.901
C-N	acetyl radical (C[C]=O) + [NH]COC(=O)C(N)[N+](=O)[O-]	4.271
C-N	CC([NH])=O + [CH2]OC(=O)C(N)[N+](=O)[O-]	4.324
C-O	[CH2]NC(C)=O + NC(C([O])=O)[N+](=O)[O-]	3.934
C-O	CC(=O)NC[O] + NC([C]=O)[N+](=O)[O-]	4.463
C-C	CC(=O)NCO[C]=O + N[CH][N+](=O)[O-]	3.222
C-N	CC(=O)NCOC(=O)[CH][N+](=O)[O-] + amino radical ([NH2])	3.928
C-H	[CH2]C(=O)NCOC(=O)C(N)[N+](=O)[O-] + hydrogen atom ([H])	4.274
N-H	CC(=O)[N]COC(=O)C(N)[N+](=O)[O-] + hydrogen atom ([H])	4.836
C-H	CC(=O)N[CH]OC(=O)C(N)[N+](=O)[O-] + hydrogen atom ([H])	4.306
C-H	CC(=O)NCOC(=O)[C](N)[N+](=O)[O-] + hydrogen atom ([H])	3.568
N-H	CC(=O)NCOC(=O)C([NH])[N+](=O)[O-] + hydrogen atom ([H])	4.576
C-N	CC(=O)NCOC(=O)[CH]N + O=[N+][O-]	1.763

## CC(=O)OC(N)C(=O)OCC#N

bond	radicals formed	enthalpy of homolysis (eV)
C-C	methyl radical ([CH3]) + N#CCOC(=O)C(N)O[C]=O	4.141
C-O	acetyl radical (C[C]=O) + N#CCOC(=O)C(N)[O]	4.398
C-N	CC(=O)O[CH]C(=O)OCC#N + amino radical ([NH2])	3.624
C-C	CC(=O)O[CH]N + N#CCO[C]=O	3.882
C-O	CC(=O)OC(N)[C]=O + N#CC[O]	4.372
C-O	CC(=O)OC(N)C([O])=O + [CH2]C#N	3.351
C-C	[CH2]OC(=O)C(N)OC(C)=O + [C]#N	4.972
C-H	[CH2]C(=O)OC(N)C(=O)OCC#N + hydrogen atom ([H])	4.280
C-H	CC(=O)O[C](N)C(=O)OCC#N + hydrogen atom ([H])	3.664
N-H	CC(=O)OC([NH])C(=O)OCC#N + hydrogen atom ([H])	4.553
C-H	CC(=O)OC(N)C(=O)O[CH]C#N + hydrogen atom ([H])	3.953

## CC(=O)OC(N)C(=O)OCC(C)C

bond	radicals formed	enthalpy of homolysis (eV)
C-C	methyl radical ([CH3]) + CC(C)COC(=O)C(N)O[C]=O	4.138
C-O	acetyl radical (C[C]=O) + CC(C)COC(=O)C(N)[O]	4.394
C-O	CC([O])=O + CC(C)COC(=O)[CH]N	3.157
C-N	CC(=O)O[CH]C(=O)OCC(C)C + amino radical ([NH2])	3.668
C-C	CC(=O)O[CH]N + CC(C)CO[C]=O	3.819
C-O	CC(=O)OC(N)[C]=O + CC(C)C[O]	4.406
C-O	CC(=O)OC(N)C([O])=O + [CH2]C(C)C	3.990
C-C	[CH2]OC(=O)C(N)OC(C)=O + isopropyl radical (C[CH]C)	3.898
C-C	C[CH]COC(=O)C(N)OC(C)=O + methyl radical ([CH3])	3.864
C-H	[CH2]C(=O)OC(N)C(=O)OCC(C)C + hydrogen atom ([H])	4.308
C-H	CC(=O)O[C](N)C(=O)OCC(C)C + hydrogen atom ([H])	3.768
N-H	CC(=O)OC([NH])C(=O)OCC(C)C + hydrogen atom ([H])	4.518
C-H	CC(=O)OC(N)C(=O)O[CH]C(C)C + hydrogen atom ([H])	4.311
C-H	C[C](C)COC(=O)C(N)OC(C)=O + hydrogen atom ([H])	4.195
C-H	[CH2]C(C)COC(=O)C(N)OC(C)=O + hydrogen atom ([H])	4.466

## CC(=O)OC(N)C(=O)OCC(F)(F)F

bond	radicals formed	enthalpy of homolysis (eV)
C-C	methyl radical ([CH3]) + NC(O[C]=O)C(=O)OCC(F)(F)F	4.135
C-O	acetyl radical (C[C]=O) + NC([O])C(=O)OCC(F)(F)F	4.385
C-O	CC([O])=O + N[CH]C(=O)OCC(F)(F)F	3.066
C-N	CC(=O)O[CH]C(=O)OCC(F)(F)F + amino radical ([NH2])	3.615
C-C	CC(=O)O[CH]N + O=[C]OCC(F)(F)F	3.854
C-O	CC(=O)OC(N)[C]=O + [O]CC(F)(F)F	4.348
C-O	CC(=O)OC(N)C([O])=O + [CH2]C(F)(F)F	3.834
C-C	[CH2]OC(=O)C(N)OC(C)=O + F[C](F)F	4.188
C-F	CC(=O)OC(N)C(=O)OC[C](F)F + fluorine atom ([F])	5.519
C-H	[CH2]C(=O)OC(N)C(=O)OCC(F)(F)F + hydrogen atom ([H])	4.280
C-H	CC(=O)O[C](N)C(=O)OCC(F)(F)F + hydrogen atom ([H])	3.705
N-H	CC(=O)OC([NH])C(=O)OCC(F)(F)F + hydrogen atom ([H])	4.528
C-H	CC(=O)OC(N)C(=O)O[CH]C(F)(F)F + hydrogen atom ([H])	4.358